Bond dissociation enthalpies, computed (isolated molecules, 298.15 K, ±2 kJ/mol):

CC(C)(C)c1cnccc1C#N

bond: radicals formed; bond dissociation enthalpy (kJ/mol)
C-C: [CH3] + C[C](C)c1cnccc1C#N; 317.4
C-C: C[C](C)C + N#Cc1[c]cncc1; 420.3
C-H: [CH2]C(C)(C)c1cnccc1C#N + [H]; 425.2
C-H: CC(C)(C)c1[c]nccc1C#N + [H]; 443.3
C-H: CC(C)(C)c1cn[c]cc1C#N + [H]; 452.6
C-H: CC(C)(C)c1cnc[c]c1C#N + [H]; 478.5
C-C: CC(C)(C)c1[c]ccnc1 + [C]#N; 540.8

CS(=O)(=O)c1cc(C(F)(F)F)on1

C-S: [CH3] + O=[S](=O)c1cc(C(F)(F)F)on1; 315.6
C-S: C[S](=O)=O + FC(F)(F)c1c[c]no1; 339.0
C-H: [CH2]S(=O)(=O)c1cc(C(F)(F)F)on1 + [H]; 441.1
C-C: CS(=O)(=O)c1c[c]on1 + F[C](F)F; 465.0
C-F: CS(=O)(=O)c1cc([C](F)F)on1 + [F]; 492.1
C-H: CS(=O)(=O)c1[c]c(C(F)(F)F)on1 + [H]; 521.5